Binding of pairs of molecules, calculated (isolated molecules, best geometry found, against the relaxed molecules far apart, from a machine-learned potential, ±0.1 kcal/mol)

pair: energy gained on contact (kcal/mol) | closest contact
NC/C=C/CBr with ethanol, CCO: 6.9 | N···H 1.94 Å
OC1C=CC=C1 with uracil, O=c1cc[nH]c(=O)[nH]1: 10.0 | H···O 1.85 Å
acetate, CC(=O)[O-] with ammonia, N: 10.7 | O···H 2.15 Å
[SiH3]C1=NCCO1 with formaldehyde, C=O: 4.5 | H···O 2.54 Å

23
NC/C=C/CBr and CCO, energy gained on contact 6.9 kcal/mol
N -0.61 1.24 -0.20
C 0.50 0.30 -0.40
C 0.93 0.18 -1.83
C 0.83 -0.94 -2.54
C 1.23 -1.05 -3.96
Br -0.34 -1.37 -5.09
H -1.38 1.00 -0.81
H -0.33 2.18 -0.46
H 0.19 -0.67 -0.03
H 1.33 0.64 0.22
H 1.32 1.07 -2.30
H 0.42 -1.84 -2.08
H 1.88 -1.90 -4.15
H 1.69 -0.14 -4.33
C -0.10 -0.29 3.47
C -1.50 0.19 3.12
O -1.52 1.48 2.56
H -0.13 -1.27 3.93
H 0.37 0.41 4.16
H 0.52 -0.35 2.57
H -2.11 0.23 4.03
H -1.98 -0.53 2.45
H -1.20 1.41 1.65

24
OC1C=CC=C1 and O=c1cc[nH]c(=O)[nH]1, energy gained on contact 10.0 kcal/mol
O -1.49 2.44 -0.99
C -0.59 2.77 0.03
C 0.88 2.54 -0.24
C 1.45 1.96 0.83
C 0.41 1.69 1.84
C -0.78 2.10 1.37
H -1.27 1.56 -1.33
H -0.71 3.84 0.21
H 1.36 2.84 -1.16
H 2.49 1.72 0.94
H 0.60 1.26 2.81
H -1.74 2.06 1.88
O 0.29 -4.53 -1.78
C 0.14 -3.51 -1.15
C 0.33 -3.34 0.28
C 0.13 -2.14 0.84
N -0.24 -1.04 0.10
C -0.44 -1.09 -1.25
O -0.76 -0.12 -1.92
N -0.23 -2.33 -1.81
H 0.62 -4.20 0.86
H 0.26 -1.95 1.90
H -0.35 -0.14 0.54
H -0.38 -2.39 -2.80

11
CC(=O)[O-] and N, energy gained on contact 10.7 kcal/mol
C 1.61 -0.53 -1.27
C 0.55 -0.20 -0.19
O 0.51 1.01 0.17
O -0.17 -1.15 0.18
H 2.48 0.11 -1.16
H 1.89 -1.58 -1.22
H 1.17 -0.34 -2.25
N -2.08 0.71 1.75
H -2.86 1.00 1.17
H -1.27 1.20 1.37
H -1.85 -0.23 1.44